Computed forces (±0.009 eV/Å), one bond to hydrogen stretched or pressed. Atoms in the order of the SMILES, hydrogens last

molecule                        bond     relaxed length (Å)  length (Å)  force on H, away from its neighbour (eV/Å)  energy above the relaxed shape (eV)
O=C(O)C[C@@H]1C[C@H]1CCO        C9–H21   1.089               1.307       -3.874                                      0.517
O=C[C@@H]1C(=O)OC[C@H]1S        S9–H15   1.338               1.740       -3.906                                      1.118
C=C[C@@H](OC/C=C\c1cccs1)C(F)F  C13–H27  1.088               1.002       3.757                                       0.151
C=C[C@@H]1C(=O)N[C@H]1C(F)(F)F  C3–H15   1.089               1.001       3.762                                       0.151